# Reaction enthalpies from bond strengths, calculated (gas phase, 298.15 K, bond dissociation enthalpies in kJ/mol, ±2 kJ/mol)

CSC1CCN(N)C1 + hydrogen fluoride (F) → fluoromethane (CF) + NN1CCC(S)C1; broken C-S in CSC1CCN(N)C1 311, F-H in hydrogen fluoride (F) 570; formed C-F in fluoromethane (CF) 461, S-H in NN1CCC(S)C1 366; ΔH 881 - 827 = 54 kJ/mol

CSN1CCC(C)C1 + methane (C) → ethane (CC) + CSN1CCCC1; broken C-C in CSN1CCC(C)C1 365, C-H in methane (C) 438; formed C-C in ethane (CC) 377, C-H in CSN1CCCC1 404; ΔH 803 - 781 = 22 kJ/mol